Electron affinities of radicals (computed, isolated molecules, 298.15 K, ±0.02 eV)

radical                         anion                            electron affinity (eV)
c1ccc(C2CC[N]CC2)cc1            c1ccc(C2CC[N-]CC2)cc1            0.953
COC12CC[N]CC1(C(F)F)CCN2        COC12CC[N-]CC1(C(F)F)CCN2        1.388
O=S(=O)([C]1CCCCN1)c1ccccc1     O=S(=O)(c1ccccc1)[C-]1CCCCN1     1.402
COC(=O)[CH]Oc1cccc(C)c1         COC(=O)[CH-]Oc1cccc(C)c1         1.682
COC12CCNCC1(C(F)F)CC[N]2        COC12CCNCC1(C(F)F)CC[N-]2        1.799
CC[CH]C(=O)c1cccc(Cc2ccccc2)c1  CC[CH-]C(=O)c1cccc(Cc2ccccc2)c1  2.035
[CH2]C(=O)NCOc1cccc(Cl)c1       [CH2-]C(=O)NCOc1cccc(Cl)c1       2.066
NC(=O)CC(S)C(=O)N[CH]C=O        NC(=O)CC(S)C(=O)N[CH-]C=O        2.293
CS(=O)(=O)[CH]Oc1cccc(Cl)c1     CS(=O)(=O)[CH-]Oc1cccc(Cl)c1     2.388
NC(=O)C[C](S)C(=O)NCC=O         NC(=O)C[C-](S)C(=O)NCC=O         2.448
NC(=O)[CH]C(S)C(=O)NCC=O        NC(=O)[CH-]C(S)C(=O)NCC=O        2.500
[CH2]S(=O)(=O)COc1cccc(Cl)c1    [CH2-]S(=O)(=O)COc1cccc(Cl)c1    2.704
NC(=O)CC([S])C(=O)NCC=O         NC(=O)CC([S-])C(=O)NCC=O         3.122
CC(=O)[N]COc1cccc(Cl)c1         CC(=O)[N-]COc1cccc(Cl)c1         3.341
COC1=N[N]N=N1                   COc1nn[n-]n1                     3.623
NC(=O)CC(S)C(=O)[N]CC=O         NC(=O)CC(S)C(=O)[N-]CC=O         3.815
[NH]C(=O)CC(S)C(=O)NCC=O        [NH-]C(=O)CC(S)C(=O)NCC=O        3.828